# Computed conformers (isolated molecules, atoms numbered as in the SMILES, hydrogens last, ±0.1 kcal/mol)

## CC(=O)Nc1csnc1/C=N/[C@@H]1CC[C@]23CCS[C@H]2CC[C@@H]13

{"conformer": "1", "shape": "C1-C2-N4-C5 -180°; C2-N4-C5-C6 0°; N8-C9-C10-N11 -179°; C10-N11-C12-C13 -122°; hydrogen bond N4-H···N11 2.01 Å", "energy_above_the_lowest_kcal_per_mol": 0.00}
{"conformer": "2", "shape": "C1-C2-N4-C5 -179°; C2-N4-C5-C6 0°; N8-C9-C10-N11 -180°; C10-N11-C12-C13 125°; hydrogen bond N4-H···N11 1.99 Å", "energy_above_the_lowest_kcal_per_mol": 1.84}
{"conformer": "3", "shape": "C1-C2-N4-C5 -177°; C2-N4-C5-C6 -1°; N8-C9-C10-N11 180°; C10-N11-C12-C13 42°; hydrogen bond N4-H···N11 1.99 Å", "energy_above_the_lowest_kcal_per_mol": 3.32}
{"conformer": "4", "shape": "C1-C2-N4-C5 180°; C2-N4-C5-C6 1°; N8-C9-C10-N11 178°; C10-N11-C12-C13 29°; hydrogen bond N4-H···N11 1.99 Å", "energy_above_the_lowest_kcal_per_mol": 3.40}

## CC(=O)Nc1csnc1/C=N\[C@@H]1CC[C@@]23CCS[C@@H]2CC[C@@H]13

{"conformer": "1", "shape": "C1-C2-N4-C5 -178°; C2-N4-C5-C6 3°; N8-C9-C10-N11 -121°; C10-N11-C12-C13 -136°", "energy_above_the_lowest_kcal_per_mol": 0.00}
{"conformer": "2", "shape": "C1-C2-N4-C5 178°; C2-N4-C5-C6 -4°; N8-C9-C10-N11 122°; C10-N11-C12-C13 -122°", "energy_above_the_lowest_kcal_per_mol": 0.78}
{"conformer": "3", "shape": "C1-C2-N4-C5 176°; C2-N4-C5-C6 7°; N8-C9-C10-N11 -122°; C10-N11-C12-C13 -132°", "energy_above_the_lowest_kcal_per_mol": 1.58}
{"conformer": "4", "shape": "C1-C2-N4-C5 178°; C2-N4-C5-C6 1°; N8-C9-C10-N11 111°; C10-N11-C12-C13 -101°", "energy_above_the_lowest_kcal_per_mol": 3.21}
{"conformer": "5", "shape": "C1-C2-N4-C5 180°; C2-N4-C5-C6 3°; N8-C9-C10-N11 18°; C10-N11-C12-C13 -174°", "energy_above_the_lowest_kcal_per_mol": 3.27}